Geometry, computed (gas phase, Å, at the energy minimum)

41
C15H18N2O5S
C 3.650 -0.917 3.594
H -3.723 -0.602 -0.479
C 2.571 0.767 2.252
C 3.196 -1.887 2.704
O -4.128 -1.051 -3.122
H -0.611 2.221 -2.572
H -4.049 1.127 -0.240
C -1.767 -0.761 -3.108
C -3.276 0.363 -0.231
C 2.434 -1.546 1.593
H 4.830 -0.225 5.479
H 3.672 1.192 4.032
H -3.336 -0.019 1.851
H -1.707 1.661 2.392
O 0.973 -1.692 -0.886
H 1.143 1.235 0.232
C -3.177 -0.439 -3.538
H 3.439 -2.927 2.874
H 2.330 1.808 2.075
N -2.175 1.672 1.496
C 0.370 -0.083 -3.207
O -2.358 0.744 -1.265
H -1.512 2.031 0.821
H -3.276 0.399 -4.246
C -0.126 1.780 -1.688
O -0.850 -0.065 -3.927
C 3.330 0.419 3.358
N 1.347 0.243 0.273
O 0.290 2.492 -0.801
C 0.837 -0.487 -0.742
H 1.038 0.646 -3.660
C -2.603 0.330 1.122
H -1.523 -1.127 -0.973
C -0.026 0.267 -1.755
H 2.092 -2.305 0.909
H -1.603 -1.842 -3.174
C -1.484 -0.288 -1.666
H -1.790 -0.409 1.110
S 4.612 -1.443 4.975
C 2.117 -0.208 1.362
H 0.827 -1.074 -3.223

Structure: NCCO[C@H]1[C@@H](C=O)OC[C@]1(C=O)C(=O)Nc1ccc(S)cc1

41
C15H18N2O5S
C 0.977 -2.733 -0.498
C -1.080 0.855 2.556
C 1.023 -0.902 -1.966
C 2.090 2.282 -0.478
H -1.174 -3.593 -1.950
H 3.064 1.913 -0.158
H 1.601 2.728 1.459
O 2.022 -2.998 -1.428
C -1.873 1.474 3.510
O 1.511 0.059 -1.045
O 3.921 -0.388 -2.892
H 2.234 1.410 -2.437
C -3.029 0.374 1.228
C -1.110 -1.246 -0.427
H 2.063 -2.243 -3.341
H -3.482 -0.059 0.352
H 0.326 2.740 0.460
C -0.666 -2.700 -2.339
H 0.531 -3.682 -0.206
H -0.010 0.798 2.696
H 0.174 0.075 0.437
C 0.018 -1.832 -1.278
C -1.648 0.303 1.407
N -0.774 -0.286 0.467
O -0.634 -2.449 -3.516
N 1.187 2.249 0.671
C 1.571 1.380 -1.569
H 2.236 3.280 -0.903
H -1.413 1.888 4.397
O -2.235 -1.707 -0.558
H 4.075 -1.563 -1.252
C -3.819 0.993 2.188
C 3.502 -1.225 -2.131
C -3.254 1.549 3.334
S -4.334 2.303 4.507
C 2.153 -1.889 -2.314
H -3.377 2.754 5.324
H 0.567 1.691 -1.881
H 0.604 -0.431 -2.853
H 1.354 -2.218 0.389
H -4.888 1.044 2.037

Structure: NCCO[C@H]1[C@@H](C=O)OC[C@@]1(C=O)C(=O)Nc1ccc(S)cc1

32
C7H17N3O3S2
H -0.322 1.226 -0.773
C 1.498 0.524 -1.626
C 0.805 -2.864 -0.187
H -0.795 3.499 0.211
C 0.576 2.394 1.423
H 1.493 -0.622 0.825
S -1.625 -1.796 -0.607
H 2.668 -3.537 0.284
N -2.331 -0.389 -0.999
H -2.124 -0.118 -1.950
C 0.522 -0.392 0.383
N 2.256 -2.737 -0.176
H 2.527 0.333 -1.326
H 0.467 -3.108 0.821
S 0.715 -0.990 -2.249
H -0.224 -0.334 1.173
H 1.198 3.186 1.836
H -2.179 0.354 -0.315
H 2.604 -2.721 -1.125
C 0.656 0.895 -0.423
H -1.898 1.420 1.962
O -1.895 -2.717 -1.663
O 1.283 1.945 0.282
H -1.027 3.685 1.946
O -2.001 -2.083 0.743
H 0.430 -3.638 -0.862
C -0.814 2.957 1.157
H 1.472 1.281 -2.406
H -2.759 2.357 0.970
C 0.167 -1.525 -0.580
N -1.853 1.916 1.078
H 0.511 1.598 2.174

Structure: NCCO[C@H]1CS[C@](CN)(S(N)(=O)=O)C1

33
C8H18N4O2S
N 4.437 1.370 0.299
H -0.411 0.864 3.548
C -0.737 0.929 1.425
O -1.223 -0.774 -1.496
O -2.407 0.618 -0.028
H 4.923 0.509 0.509
N 3.546 1.627 1.378
N -2.204 -3.324 -2.198
C 1.453 1.292 2.549
C -2.269 -0.913 -2.456
C -2.066 -2.232 -3.155
H 2.419 -0.084 1.192
H 0.268 -0.548 0.240
C -1.243 0.456 -0.842
H -1.483 -3.240 -1.494
C 2.259 0.994 1.289
H -2.218 -0.087 -3.172
C -0.074 0.486 0.133
H -1.952 -0.697 1.367
S 1.355 1.502 -0.256
C 0.101 0.575 2.631
H -2.066 -4.214 -2.657
H 2.073 1.004 3.399
H -2.839 -2.336 -3.917
H -1.095 -2.210 -3.663
H -1.272 1.274 -1.567
N -2.058 0.319 1.342
H 3.440 2.631 1.451
H 1.295 2.372 2.610
H 0.256 -0.508 2.669
H -0.894 2.009 1.388
H 3.920 1.230 -0.566
H -3.234 -0.893 -1.949

Structure: NCCO[C@H]1ON[C@H]2CC[C@H](NN)S[C@H]12

33
C8H18N4O2S
C -1.577 -0.015 0.102
N -0.714 3.728 -2.453
C -0.754 -1.296 0.259
C 0.180 2.479 0.132
H 0.315 -2.959 -1.304
C 1.093 -2.331 -0.862
H 0.927 0.750 1.180
H -1.996 1.450 1.650
H 0.608 -3.155 1.738
S -1.424 0.854 -1.463
H -2.631 -0.290 0.171
N 0.308 2.748 -2.305
H 1.538 -4.486 1.632
H -2.102 -0.566 2.601
O -0.652 -1.476 1.672
H 2.620 -2.470 0.617
C 1.887 -3.134 0.145
H 0.286 2.002 2.232
C 0.129 1.485 1.285
H 0.962 1.084 -1.300
H -1.250 -2.178 -0.149
H 1.104 3.058 0.181
H -0.482 4.505 -1.852
O 0.503 -1.153 -0.315
N -1.144 -0.302 2.379
H 2.441 -3.889 -0.416
N 1.010 -3.819 1.088
H -1.611 3.356 -2.151
H -0.653 3.182 0.207
H 0.382 2.260 -3.186
C -1.202 0.755 1.368
H 1.753 -1.978 -1.654
C 0.147 1.802 -1.226

Structure: NCCO[C@H]1ON[C@H]2CC[C@H](NN)S[C@@H]12